**Vibrations, computed (gas phase, harmonic)**

**CSc1nc(F)ncc1P(C)C, C7H10FN2PS**

Harmonic vibrations (cm^-1): 50, 69, 84, 132, 151, 173, 182, 204, 210, 229, 266, 281, 340, 368, 392, 450, 457, 549, 667, 684, 696, 714, 730, 745, 801, 830, 886, 920, 956, 969, 976, 981, 996, 1076, 1206, 1243, 1316, 1325, 1330, 1356, 1382, 1441, 1465, 1467, 1469, 1479, 1482, 1484, 1571, 1603, 3029, 3031, 3066, 3118, 3120, 3130, 3133, 3165, 3173, 3198
Zero-point energy: 4.463 eV
Entropy at 298.15 K (vibrations below 60 cm^-1 counted as 60): 477.9 J/(mol K)
Rotational constants (GHz): 0.921, 0.598, 0.388

**CSc1nc(N(C)C)n[nH]1, C5H10N4S**

Harmonic vibrations (cm^-1): 34, 72, 128, 131, 152, 194, 200, 242, 252, 352, 366, 376, 436, 463, 572, 662, 688, 740, 769, 956, 989, 998, 1028, 1041, 1087, 1132, 1143, 1182, 1240, 1274, 1294, 1359, 1388, 1446, 1457, 1465, 1477, 1487, 1493, 1503, 1509, 1517, 1534, 1614, 2985, 2993, 3066, 3098, 3099, 3153, 3164, 3166, 3173, 3687
Zero-point energy: 4.403 eV
Entropy at 298.15 K (vibrations below 60 cm^-1 counted as 60): 434.2 J/(mol K)
Rotational constants (GHz): 2.662, 0.669, 0.543

**CSc1nc(N(N)[Si](C)(C)C)oc1SC, C8H17N3OS2Si**

Harmonic vibrations (cm^-1): 16, 20, 29, 40, 78, 92, 123, 137, 145, 152, 157, 162, 172, 176, 196, 199, 212, 222, 227, 256, 269, 283, 305, 353, 390, 425, 484, 555, 612, 651, 663, 683, 702, 703, 714, 738, 758, 774, 783, 859, 872, 874, 907, 971, 978, 983, 991, 1000, 1023, 1096, 1120, 1232, 1261, 1288, 1291, 1300, 1344, 1347, 1358, 1402, 1454, 1457, 1461, 1467, 1469, 1469, 1474, 1479, 1489, 1489, 1578, 1612, 1690, 3030, 3031, 3034, 3051, 3060, 3110, 3112, 3115, 3124, 3128, 3136, 3148, 3153, 3154, 3167, 3453, 3525
Zero-point energy: 6.836 eV
Entropy at 298.15 K (vibrations below 60 cm^-1 counted as 60): 620.9 J/(mol K)
Rotational constants (GHz): 0.644, 0.260, 0.203

**CSc1nc(/N=C/c2ccc(O)cc2)no1, C10H9N3O2S**

Harmonic vibrations (cm^-1): 28, 45, 53, 78, 109, 130, 151, 198, 211, 212, 287, 354, 366, 372, 416, 420, 428, 469, 527, 553, 574, 650, 685, 729, 737, 767, 777, 830, 836, 850, 896, 922, 964, 988, 990, 992, 1012, 1021, 1030, 1036, 1120, 1182, 1199, 1237, 1253, 1299, 1333, 1362, 1367, 1371, 1391, 1468, 1471, 1483, 1536, 1559, 1582, 1638, 1656, 1675, 3067, 3081, 3167, 3171, 3173, 3179, 3210, 3214, 3838
Zero-point energy: 4.958 eV
Entropy at 298.15 K (vibrations below 60 cm^-1 counted as 60): 508.9 J/(mol K)
Rotational constants (GHz): 1.588, 0.161, 0.146

**CSc1nc(/N=C\c2ccc(O)cc2)no1, C10H9N3O2S**

Harmonic vibrations (cm^-1): 16, 39, 56, 87, 90, 142, 160, 168, 212, 245, 319, 337, 372, 390, 411, 421, 443, 477, 517, 597, 628, 652, 690, 698, 732, 737, 769, 827, 843, 846, 881, 904, 958, 983, 989, 990, 994, 1014, 1031, 1033, 1130, 1192, 1200, 1230, 1246, 1304, 1328, 1346, 1363, 1372, 1432, 1467, 1471, 1482, 1523, 1557, 1571, 1639, 1659, 1709, 3066, 3111, 3167, 3173, 3174, 3180, 3214, 3215, 3838
Zero-point energy: 4.963 eV
Entropy at 298.15 K (vibrations below 60 cm^-1 counted as 60): 505.9 J/(mol K)
Rotational constants (GHz): 0.742, 0.290, 0.242

**CSc1nc(/N=C/c2cccnc2N)nc(C)c1[N+](=O)[O-], C12H12N6O2S**

Harmonic vibrations (cm^-1): 21, 32, 47, 54, 74, 103, 116, 162, 166, 182, 190, 193, 210, 216, 225, 271, 300, 312, 330, 341, 365, 395, 434, 463, 466, 523, 558, 567, 578, 582, 623, 636, 694, 698, 737, 738, 768, 785, 796, 807, 832, 858, 904, 937, 972, 980, 987, 991, 1016, 1018, 1033, 1055, 1067, 1104, 1136, 1155, 1241, 1246, 1304, 1315, 1325, 1359, 1362, 1379, 1384, 1396, 1421, 1430, 1465, 1471, 1479, 1480, 1490, 1504, 1553, 1562, 1589, 1611, 1630, 1645, 1671, 3062, 3064, 3080, 3138, 3159, 3164, 3170, 3173, 3177, 3223, 3509, 3710
Zero-point energy: 6.617 eV
Entropy at 298.15 K (vibrations below 60 cm^-1 counted as 60): 597.1 J/(mol K)
Rotational constants (GHz): 0.629, 0.129, 0.110